## Calculated acidities (gas phase, 298.15 K, machine-learned potential, ±0.5 kcal/mol)

### C#CC(C)(O)OC

| ion formed | atom | deprotonation enthalpy (kcal/mol) |
| --- | --- | --- |
| C#CC(C)([O-])OC | O | 357.3 |
| [C-]#CC(C)(O)OC | C | 369.4 |

### CN(C)CNC[N+](=O)[O-]

| ion formed | atom | deprotonation enthalpy (kcal/mol) |
| --- | --- | --- |
| CN(C)CN[CH-][N+](=O)[O-] | C | 354.4 |

### NS(=O)(=O)C1CCNC1

| ion formed | atom | deprotonation enthalpy (kcal/mol) |
| --- | --- | --- |
| [NH-]S(=O)(=O)C1CCNC1 | N | 343.6 |
| NS(=O)(=O)[C-]1CCNC1 | C | 367.9 |

### NC(=O)CNS(=O)(=O)c1cccc(N)c1

| ion formed | atom | deprotonation enthalpy (kcal/mol) |
| --- | --- | --- |
| NC(=O)C[N-]S(=O)(=O)c1cccc(N)c1 | N | 333.9 |
| [NH-]C(=O)CNS(=O)(=O)c1cccc(N)c1 | N | 342.8 |
| [NH-]c1cccc(S(=O)(=O)NCC(N)=O)c1 | N | 346.0 |
| NC(=O)[CH-]NS(=O)(=O)c1cccc(N)c1 | C | 356.2 |

### COC1CCN(S)C(=O)C1

| ion formed | atom | deprotonation enthalpy (kcal/mol) |
| --- | --- | --- |
| COC1CCN([S-])C(=O)C1 | S | 341.4 |
| COC1[CH-]C(=O)N(S)CC1 | C | 359.7 |

### CN(C)C[N+](=O)[O-]

| ion formed | atom | deprotonation enthalpy (kcal/mol) |
| --- | --- | --- |
| CN(C)[CH-][N+](=O)[O-] | C | 357.5 |

### CC(C)CNC(=O)OCC#N

| ion formed | atom | deprotonation enthalpy (kcal/mol) |
| --- | --- | --- |
| CC(C)C[N-]C(=O)OCC#N | N | 348.2 |
| CC(C)CNC(=O)O[CH-]C#N | C | 368.2 |

### CC(O)CC1CC1

| ion formed | atom | deprotonation enthalpy (kcal/mol) |
| --- | --- | --- |
| CC([O-])CC1CC1 | O | 374.9 |

### OB(O)C=CC[SiH3]

| ion formed | atom | deprotonation enthalpy (kcal/mol) |
| --- | --- | --- |
| [O-]B(O)C=CC[SiH3] | O | 353.2 |

### CS(=O)(=O)c1oc(C#N)cc1Cc1ccccc1

| ion formed | atom | deprotonation enthalpy (kcal/mol) |
| --- | --- | --- |
| [CH2-]S(=O)(=O)c1oc(C#N)cc1Cc1ccccc1 | C | 349.1 |